**Heats of reaction (computed, isolated molecules, 298.15 K, from a machine-learned potential, ±3 kJ/mol)**

reaction: ΔH (kJ/mol); ΔG (kJ/mol); log10 K
CCC1CCC(=O)C(OC)C1 + hydroxylamine, NO → CCC1CCC(=NO)C(OC)C1 + water, O: -52.8; -45.7; 8.0
CCC1CCC(=O)C(OC)C1 + hydrogen, [H][H] → CCC1CCC(O)C(OC)C1: -70.1; -31.9; 5.6
CCC1CCC(=O)C(OC)C1 + chlorine, ClCl → COC1CC(C(C)Cl)CCC1=O + hydrogen chloride, Cl: -127.7; -123.1; 21.6
CCC1CCC(=O)C(OC)C1 + methanol, CO → CCC1CCC(O)(OC)C(OC)C1: -53.3; 3.6; -0.6